Heats of reaction (computed, gas phase, 298.15 K, from a machine-learned potential, ±3 kJ/mol)

reaction: type, reaction enthalpy (kJ/mol), ΔG (kJ/mol), log10 K
- CSC12CCNCCC1CC2 + ClCl = CSC12CCNCC(Cl)C1CC2 + Cl: chlorination of a saturated carbon, -132, -130, 22.7
- CSC12CCNCCC1CC2 + [H][H] = CCC1CCNCCC1SC: opening of the four-membered ring with hydrogen, -118, -89, 15.5
- CSC1C(C#N)NCC1(CN)B(O)O + ClCl = N#CC1NCC(CN)(B(O)O)C1SCCl + Cl: chlorination of a saturated carbon, -87, -90, 15.7
- CSC1C(C#N)NCC1(CN)B(O)O + OO = CS(=O)C1C(C#N)NCC1(CN)B(O)O + O: oxidation of the sulfur atom with hydrogen peroxide, -199, -196, 34.3
- CSC1C(C)CC1CF + [H][H] = CCC(SC)C(C)CF: opening of the four-membered ring with hydrogen, -127, -94, 16.6
- CSC1C(C)CC1CF + ClCl = CSC1C(CF)CC1(C)Cl + Cl: chlorination of a saturated carbon, -140, -136, 23.8
- CSC1C(C)CC1N(C)C + [H][H] = CSCC(C)CCN(C)C: opening of the four-membered ring with hydrogen, -115, -83, 14.5
- CSC1C(C)CC1N(C)C + ClCl = CC1CC(N(C)C)C1SCCl + Cl: chlorination of a saturated carbon, -114, -111, 19.4